Bonds broken and formed (computed, isolated molecules, 298.15 K, bond dissociation enthalpies in kcal/mol, from a machine-learned potential, ±0.6 kcal/mol)

FC(F)(F)c1cccc(OCC2CC2)c1 + chlorine, ClCl → FC(F)(F)c1ccc(Cl)c(OCC2CC2)c1 + hydrogen chloride, Cl: ΔH -27.4 kcal/mol
  broken: C-H in FC(F)(F)c1cccc(OCC2CC2)c1 113.1, Cl-Cl in chlorine, ClCl 57.8
  formed: C-Cl in FC(F)(F)c1ccc(Cl)c(OCC2CC2)c1 95.3, H-Cl in hydrogen chloride, Cl 103.0